# Conformers of CC(C)[C@H](C)N, calculated (isolated molecules, atoms numbered as in the SMILES, hydrogens last, ±0.004 eV)

conformer,shape,energy above the lowest (eV)
1,C1-C2-C4-C5 -60°; C2-C4-N6-H18 -68°,0.000
2,C1-C2-C4-C5 -177°; C2-C4-N6-H18 -70°,0.007
3,C1-C2-C4-C5 54°; C2-C4-N6-H18 -63°,0.008